Geometry (calculated, gas phase, Å, at the energy minimum)

39
C14H19N5O
H -0.734 2.640 -0.882
H -4.786 4.141 -3.169
N -2.590 0.945 -1.928
N -4.341 2.086 -2.876
C 3.843 -0.686 3.277
H 1.968 -2.102 4.561
H 4.259 -0.095 2.464
C -1.379 0.633 -1.279
C -6.200 2.525 -3.845
H 2.655 -2.395 -0.428
H 4.671 -1.084 3.861
C -5.100 3.124 -3.298
N -4.943 0.907 -3.149
C 0.097 -1.113 -0.513
H 0.314 -2.169 -0.426
H 3.250 -0.019 3.924
H 2.056 -3.484 3.449
C 3.149 -1.454 -0.182
C -0.506 1.593 -0.778
N 3.052 -1.786 2.755
H 1.287 -2.181 1.762
N -6.067 1.169 -3.734
H -3.177 0.178 -2.221
C -3.070 2.168 -2.214
H 1.274 -0.642 2.626
H -7.065 2.966 -4.303
C -1.071 -0.722 -1.144
O -2.588 3.251 -1.990
H 3.379 -0.938 -1.113
H 3.479 -3.017 4.386
C 2.613 -2.637 3.846
H 1.337 1.929 0.244
C 0.989 -0.168 0.001
H 4.076 -1.698 0.333
C 1.899 -1.310 2.008
H 2.799 0.327 0.951
C 2.258 -0.590 0.705
H -1.751 -1.467 -1.538
C 0.662 1.176 -0.145

Structure: C[C@H](CN(C)C)c1ccc(NC(=O)n2ccnn2)cc1

39
C17H15FN4O2
H 3.171 -2.015 1.800
C 2.428 -1.373 1.353
C 1.114 -1.859 1.177
H -0.368 2.816 -3.937
C 0.755 -3.200 1.515
H 3.737 0.289 1.180
C 0.131 -0.993 0.633
N 2.206 -3.773 3.399
C 2.734 -0.083 1.015
H 2.991 2.517 0.838
C 1.752 -4.178 2.066
C -1.466 2.481 -2.146
C -3.377 3.941 -3.465
H 2.821 -4.476 3.787
H -4.606 3.680 -1.704
H -1.410 1.101 -0.006
H -4.112 4.520 -4.008
H -2.979 -1.328 0.110
C -3.663 3.481 -2.189
C -1.183 -1.550 0.520
C 1.779 0.802 0.470
H 2.516 2.311 -0.858
C 2.183 2.214 0.175
H 1.292 -5.172 2.045
C 0.496 0.334 0.253
N -2.220 3.714 -4.093
C -0.538 -3.587 1.315
O -2.198 -0.762 0.080
H 2.629 -4.220 1.416
F -2.964 2.301 -0.308
N -0.465 1.190 -0.336
H 1.411 -3.700 4.021
N -1.509 -2.768 0.833
H -0.853 -4.597 1.545
O 0.715 1.586 -2.242
C -0.303 1.707 -1.588
C -2.686 2.748 -1.543
H 1.345 2.897 0.311
C -1.307 3.004 -3.436

Structure: Cc1ccc2c(CN)cnc(O)c2c1NC(=O)c1cnccc1F